Geometry, computed (isolated molecules, Å, at the energy minimum)

52
C16H30NO3PS
H 1.308 0.325 -2.106
N 1.039 0.810 0.260
C -2.535 -1.803 -1.276
C 4.067 5.049 0.715
H -1.769 -3.840 -1.233
H -1.283 0.797 -1.564
H 3.401 1.088 2.339
H 1.835 4.558 2.647
S 4.126 3.540 1.632
H -3.139 -4.208 0.442
H -4.878 -4.069 0.745
H -1.305 1.171 0.141
C 0.220 -0.220 -0.375
H -0.890 -3.118 -3.288
H -3.785 -2.854 1.393
H 3.876 4.821 -0.329
H 1.473 -0.460 1.830
H -3.269 -0.037 -0.309
O 4.321 3.865 3.018
C -1.382 -2.820 -1.229
H 3.301 5.698 1.131
H -0.858 -2.719 -0.279
C 1.690 1.888 3.436
O 5.050 2.661 0.975
H 2.330 2.746 0.358
C -3.968 -3.506 0.540
H 1.152 1.060 3.893
O 0.737 2.852 3.026
H 0.455 -3.372 -2.198
H 1.812 -1.205 -1.424
H -0.733 -0.690 -3.031
H 5.048 5.504 0.832
H -2.235 -1.020 0.701
H -4.298 -3.406 -3.223
C 0.932 -0.607 -1.677
C 1.596 0.524 1.360
C -4.298 -3.841 -2.223
C -0.398 -2.717 -2.398
H 0.657 4.070 1.399
C 0.109 -1.321 -2.741
C 2.492 2.868 1.427
H 2.397 2.314 4.154
H -3.472 -4.550 -2.144
H -2.620 -1.404 -2.294
H 0.158 -1.089 0.291
C -1.192 0.351 -0.571
C 1.396 3.712 2.111
P -4.237 -2.497 -0.974
H 0.732 -1.403 -3.634
H -5.234 -4.387 -2.099
C 2.415 1.512 2.141
C -2.346 -0.622 -0.314

Structure: CP(C)[C@@H]1CCCC[C@@H](/N=C/[C@@H]2COC[C@H]2S(C)(=O)=O)CC1

52
C16H30NO3PS
C 2.907 -0.016 0.999
C 1.923 1.018 0.405
H -0.780 -1.219 -3.252
H -2.207 -3.554 -0.356
H 3.756 -0.202 0.341
O 3.411 0.529 2.215
C -2.215 -1.426 -0.382
C -2.217 -0.233 -1.358
H 3.208 2.298 3.210
H 0.907 0.703 0.640
H -3.003 0.457 -1.045
C -2.584 0.235 1.857
C 2.105 1.223 -1.076
H -1.054 1.273 -2.349
H -2.361 0.444 2.903
H -2.529 -0.607 -2.336
H -2.993 -2.661 2.100
H 1.558 -2.818 -2.163
H -0.095 4.860 -0.073
H 0.476 3.387 -0.910
H 3.069 2.836 0.839
H -2.468 1.172 1.314
H -0.813 1.219 -0.611
H -3.613 -0.119 1.772
C 0.484 -2.686 -2.319
H 2.387 -0.958 1.188
C -1.741 -2.778 -0.966
H 0.202 -3.385 -3.110
O -0.325 2.632 1.665
H -3.268 -1.590 -0.124
C -0.238 -3.086 -1.028
N 1.434 0.717 -2.030
H 0.915 -1.016 -3.608
S 0.870 3.391 1.421
C 0.216 -1.265 -2.811
C -1.928 -2.457 2.225
C 0.719 4.144 -0.168
H -0.107 -4.163 -0.906
H 1.646 4.657 -0.410
C 2.615 1.640 2.583
H -1.729 -2.255 3.277
C 0.346 -0.211 -1.705
H 2.922 1.891 -1.358
C -0.936 0.593 -1.500
H -1.360 -3.342 1.941
H -2.177 -2.887 -1.964
H 0.259 -2.635 -0.165
O 1.278 4.398 2.357
P -1.388 -1.008 1.233
C 2.232 2.260 1.240
H 1.715 1.328 3.123
H 0.567 -0.722 -0.766

Structure: CP(C)[C@@H]1CCCC[C@@H](/N=C\[C@H]2COC[C@@H]2S(C)(=O)=O)CC1